Enthalpies of isomers, calculated (gas phase, 298.15 K, from a machine-learned potential, ±1 kJ/mol)

**C8H18N4O2S**

isomer	enthalpy above the lowest of these (kJ/mol)
CN1C[C@H](S(N)(=O)=O)[C@H]2CCC[C@@]21NN	56.4
CN1C[C@H](S(N)(=O)=O)[C@@H]2CCC[C@@]21NN	15.3
CN1C[C@H](S(N)(=O)=O)[C@@H]2CCC[C@]21NN	65.8
CN1C[C@H](S(N)(=O)=O)[C@H]2CCC[C@]21NN	0.0

**C11H18N4O5S**

isomer	enthalpy above the lowest of these (kJ/mol)
O=S(=O)(N[C@H]1C[C@H]2CCOC[C@@H]2COCO1)c1c[nH]nn1	7.4
O=S(=O)(N[C@H]1C[C@H]2CCOC[C@H]2COCO1)c1c[nH]nn1	14.3
O=S(=O)(N[C@H]1C[C@@H]2CCOC[C@@H]2COCO1)c1c[nH]nn1	4.1
O=S(=O)(N[C@H]1C[C@@H]2CCOC[C@H]2COCO1)c1c[nH]nn1	0.0

**C13H18OS**

isomer	enthalpy above the lowest of these (kJ/mol)
C#C[C@H]1[C@H](C(C)C)C[C@H]2CCS[C@@]21C=O	37.3
C#C[C@H]1[C@H](C(C)C)C[C@@H]2CCS[C@]21C=O	37.6
C#C[C@H]1[C@@H](C(C)C)C[C@H]2CCS[C@]21C=O	0.0
C#C[C@H]1[C@H](C(C)C)C[C@H]2CCS[C@]21C=O	1.7